Calculated bonds broken and formed (gas phase, 298.15 K, bond dissociation enthalpies in kJ/mol, machine-learned potential, ±2 kJ/mol):

C=CCCNC(=O)C(N)C(C)(C)C + N -> C=CCCNN + CC(C)(C)C(N)C=O: ΔH 218.6 kJ/mol
  broken: N-C in C=CCCNC(=O)C(N)C(C)(C)C 407.4, N-H in N 448.6
  formed: N-N in C=CCCNN 267.8, C-H in CC(C)(C)C(N)C=O 369.6

C=CCNC(=O)C(N)Br + Cl -> NC(Cl)Br + C=CCNC=O: ΔH 67.7 kJ/mol
  broken: C-C in C=CCNC(=O)C(N)Br 355.7, Cl-H in Cl 431.1
  formed: C-Cl in NC(Cl)Br 325.2, C-H in C=CCNC=O 393.9

C=CCNC(=O)C(N)C(=O)OC + OO -> C=CCNC(=O)C(N)C(=O)O + COO: ΔH -30.8 kJ/mol
  broken: C-O in C=CCNC(=O)C(N)C(=O)OC 424.2, O-O in OO 209.5
  formed: C-O in C=CCNC(=O)C(N)C(=O)O 480.2, O-O in COO 184.3

C=CCNC(=O)C(N)Cc1ccccc1 + C -> C=CCNC(C)=O + NCCc1ccccc1: ΔH 35.4 kJ/mol
  broken: C-C in C=CCNC(=O)C(N)Cc1ccccc1 351.5, C-H in C 438.0
  formed: C-C in C=CCNC(C)=O 369.0, C-H in NCCc1ccccc1 385.1

C=CCNC(=O)C(N)Cl + O -> NC(Cl)C(=O)NO + C=CC: ΔH 181.7 kJ/mol
  broken: N-C in C=CCNC(=O)C(N)Cl 345.4, O-H in O 496.4
  formed: N-O in NC(Cl)C(=O)NO 294.5, C-H in C=CC 365.6